# Tautomeric equilibria (computed, gas phase, 298.15 K, ±0.5 kcal/mol)

{"tautomer_a": "O=C(O)CNC(=O)NB(O)O", "tautomer_b": "O=C(NC=C(O)O)NB(O)O", "delta_h_a_to_b_kcal_per_mol": 25.0, "delta_g_a_to_b_kcal_per_mol": 23.6, "b_at_equilibrium": "<1"}
{"tautomer_a": "O=C(O)CNC(=O)NB(O)O", "tautomer_b": "OB(O)N=C(O)NC=C(O)O", "delta_h_a_to_b_kcal_per_mol": 43.6, "delta_g_a_to_b_kcal_per_mol": 44.0, "b_at_equilibrium": "<1"}
{"tautomer_a": "O=C(O)CNC(=O)NB(O)O", "tautomer_b": "OB(O)NC(O)=NC=C(O)O", "delta_h_a_to_b_kcal_per_mol": 35.6, "delta_g_a_to_b_kcal_per_mol": 35.6, "b_at_equilibrium": "<1"}
{"tautomer_a": "O=C(O)CNC(=O)NB(O)O", "tautomer_b": "O=C(O)CNC(O)=NB(O)O", "delta_h_a_to_b_kcal_per_mol": 17.6, "delta_g_a_to_b_kcal_per_mol": 18.3, "b_at_equilibrium": "<1"}
{"tautomer_a": "O=C(O)CNC(=O)NC(F)F", "tautomer_b": "O=C(NC=C(O)O)NC(F)F", "delta_h_a_to_b_kcal_per_mol": 21.1, "delta_g_a_to_b_kcal_per_mol": 21.9, "b_at_equilibrium": "<1"}
{"tautomer_a": "O=C(O)CNC(=O)NC(F)F", "tautomer_b": "O=C(O)CN=C(O)NC(F)F", "delta_h_a_to_b_kcal_per_mol": 14.9, "delta_g_a_to_b_kcal_per_mol": 15.8, "b_at_equilibrium": "<1"}
{"tautomer_a": "O=C(O)CNC(=O)NC(F)F", "tautomer_b": "OC(O)=CN=C(O)NC(F)F", "delta_h_a_to_b_kcal_per_mol": 36.0, "delta_g_a_to_b_kcal_per_mol": 36.2, "b_at_equilibrium": "<1"}
{"tautomer_a": "O=C(O)CNC(=O)NC(F)F", "tautomer_b": "OC(O)=CNC(O)=NC(F)F", "delta_h_a_to_b_kcal_per_mol": 33.1, "delta_g_a_to_b_kcal_per_mol": 34.5, "b_at_equilibrium": "<1"}
{"tautomer_a": "O=C(O)CNC(=O)NCF", "tautomer_b": "O=C(O)CNC(O)=NCF", "delta_h_a_to_b_kcal_per_mol": 14.9, "delta_g_a_to_b_kcal_per_mol": 15.3, "b_at_equilibrium": "<1"}
{"tautomer_a": "O=C(O)CNC(=O)NCF", "tautomer_b": "O=C(NC=C(O)O)NCF", "delta_h_a_to_b_kcal_per_mol": 20.5, "delta_g_a_to_b_kcal_per_mol": 21.7, "b_at_equilibrium": "<1"}
{"tautomer_a": "O=C(O)CNC(=O)NCF", "tautomer_b": "OC(O)=CN=C(O)NCF", "delta_h_a_to_b_kcal_per_mol": 35.3, "delta_g_a_to_b_kcal_per_mol": 35.6, "b_at_equilibrium": "<1"}
{"tautomer_a": "O=C(O)CNC(=O)NCF", "tautomer_b": "O=C(O)CN=C(O)NCF", "delta_h_a_to_b_kcal_per_mol": 17.8, "delta_g_a_to_b_kcal_per_mol": 18.3, "b_at_equilibrium": "<1"}
{"tautomer_a": "O=C(O)CNC(=O)NCc1ccccc1", "tautomer_b": "O=C(O)CN=C(O)NCc1ccccc1", "delta_h_a_to_b_kcal_per_mol": 15.2, "delta_g_a_to_b_kcal_per_mol": 15.2, "b_at_equilibrium": "<1"}
{"tautomer_a": "O=C(O)CNC(=O)NCc1ccccc1", "tautomer_b": "O=C(NC=C(O)O)NCc1ccccc1", "delta_h_a_to_b_kcal_per_mol": 20.6, "delta_g_a_to_b_kcal_per_mol": 20.3, "b_at_equilibrium": "<1"}
{"tautomer_a": "O=C(O)CNC(=O)NCc1ccccc1", "tautomer_b": "O=C(O)CNC(O)=NCc1ccccc1", "delta_h_a_to_b_kcal_per_mol": 14.8, "delta_g_a_to_b_kcal_per_mol": 14.7, "b_at_equilibrium": "<1"}
{"tautomer_a": "O=C(O)CNC(=O)NCc1ccccc1", "tautomer_b": "OC(O)=CNC(O)=NCc1ccccc1", "delta_h_a_to_b_kcal_per_mol": 41.8, "delta_g_a_to_b_kcal_per_mol": 41.4, "b_at_equilibrium": "<1"}